## Conformers of C[C@@H]1C[C@H]2CCNC[C@@H]2[C@@H]1S, computed (isolated molecules, atoms numbered as in the SMILES, hydrogens last, from a machine-learned potential, ±0.1 kcal/mol)

conformer: shape | energy above the lowest (kcal/mol)
1: C9-C10-S11-H28 -179°; C3 on C4 equatorial; C10 on C9 equatorial | 0.00
2: C9-C10-S11-H28 64°; C3 on C4 equatorial; C10 on C9 equatorial | 0.72
3: C9-C10-S11-H28 -61° | 5.93
4: C9-C10-S11-H28 68° | 6.38